**Calculated bond strengths (gas phase, 298.15 K, ±0.4 kcal/mol)**

CC#CC#N

| bond | radicals formed | bond dissociation enthalpy (kcal/mol) |
| --- | --- | --- |
| C-C | methyl radical ([CH3]) + [C]#CC#N | 130.7 |
| C-C | [C]#CC + [C]#N | 153.9 |
| C-H | [CH2]C#CC#N + hydrogen atom ([H]) | 90.7 |

CC#CC(=O)OC

| bond | radicals formed | bond dissociation enthalpy (kcal/mol) |
| --- | --- | --- |
| C-C | methyl radical ([CH3]) + [C]#CC(=O)OC | 127.8 |
| C-C | [C]#CC + CO[C]=O | 123.1 |
| C-O | CC#C[C]=O + methoxy radical (C[O]) | 96.7 |
| C-O | CC#CC([O])=O + methyl radical ([CH3]) | 87.0 |
| C-H | [CH2]C#CC(=O)OC + hydrogen atom ([H]) | 91.0 |
| C-H | [CH2]OC(=O)C#CC + hydrogen atom ([H]) | 99.3 |

CC#CC(C)C

| bond | radicals formed | bond dissociation enthalpy (kcal/mol) |
| --- | --- | --- |
| C-C | methyl radical ([CH3]) + [C]#CC(C)C | 125.0 |
| C-C | [C]#CC + isopropyl radical (C[CH]C) | 122.4 |
| C-C | CC#C[CH]C + methyl radical ([CH3]) | 77.6 |
| C-H | [CH2]C#CC(C)C + hydrogen atom ([H]) | 90.7 |
| C-H | CC#C[C](C)C + hydrogen atom ([H]) | 86.4 |
| C-H | [CH2]C(C)C#CC + hydrogen atom ([H]) | 102.6 |